**Weakest bonds (computed, gas phase, 298.15 K, ±2 kJ/mol)**

{"molecule": "O=C(CS)OO[N+](=O)[O-]", "weakest_bond": "N-O", "bond_dissociation_enthalpy_kj_per_mol": 120}